**Calculated electron affinities of radicals (gas phase, 298.15 K, ±2 kJ/mol)**

radical	anion	electron affinity (kJ/mol)
CCC1=CC=C(C#N)[N]1	CCc1ccc(C#N)[n-]1	284.9